Computed conformers of CC(=O)N/C=C\C=N/c1ccncc1 (isolated molecules, atoms numbered as in the SMILES, hydrogens last, from a machine-learned potential, ±0.004 eV):

conformer: shape | energy above the lowest (eV)
- 1: C1-C2-N4-C5 -174°; C2-N4-C5-C6 177°; C5-C6-C7-N8 -33°; C7-N8-C9-C10 -58° | 0.000
- 2: C1-C2-N4-C5 -177°; C2-N4-C5-C6 -180°; C5-C6-C7-N8 -177°; C7-N8-C9-C10 -108° | 0.009
- 3: C1-C2-N4-C5 178°; C2-N4-C5-C6 180°; C5-C6-C7-N8 -180°; C7-N8-C9-C10 92° | 0.009
- 4: C1-C2-N4-C5 0°; C2-N4-C5-C6 180°; C5-C6-C7-N8 180°; C7-N8-C9-C10 -92° | 0.068